Computed geometry of CSc1cc(N)c(N)c([C@@H](C)NC(=O)Nc2ccccc2)c1, C16H20N4OS (isolated molecules, Å, at the energy minimum)

Rotational constants (GHz): 0.383, 0.148, 0.138

42
CSc1cc(N)c(N)c([C@@H](C)NC(=O)Nc2ccccc2)c1
H 4.6545 4.7998 -0.4914
C -4.4516 -1.4337 0.2819
H -0.1909 1.8365 2.5668
H 1.3237 2.4190 1.0553
H -5.1635 0.3731 -2.4968
C 4.2967 3.7820 -0.3504
N -2.3246 -2.2714 1.0865
H -2.7127 0.1548 -2.7760
H -4.9251 -1.8664 1.1525
H -1.3824 -1.1215 -1.1248
O -0.4471 -2.7091 2.2748
H 2.0530 -2.6443 -0.4853
C -1.1332 -1.8967 1.6634
C 1.2795 0.3090 0.6329
H -1.3694 0.0023 0.9574
H -6.2725 -0.6690 -0.5434
N -0.7959 -0.5877 1.5359
C 1.6488 -0.6857 -0.2843
H 1.3909 1.3846 3.2142
C 2.6147 1.0042 -1.7242
C 0.5306 -0.0929 1.8884
C -3.2026 -0.2864 -1.9196
H 1.9037 -2.0039 -2.5265
C -4.5801 -0.1684 -1.7664
H 4.2236 3.5692 0.7131
C -3.0718 -1.5543 0.1270
C 0.4101 1.0044 2.9337
C -2.4486 -0.9917 -0.9891
H -0.0766 0.5992 3.8182
H 4.9874 3.0882 -0.8229
C -5.2025 -0.7546 -0.6699
H 1.0367 -0.9429 2.3478
N 2.6622 -1.3550 -2.3641
H -2.6096 -3.2031 1.3310
H 3.0040 -1.0026 -3.2444
C 2.2746 1.9935 -0.8029
S 2.6676 3.6873 -1.1295
C 2.3002 -0.3239 -1.4776
C 1.5963 1.6395 0.3592
N 1.3384 -2.0344 -0.1153
H 1.0483 -2.3256 0.8091
H 3.1153 1.2785 -2.6444